## Computed conformers (isolated molecules, atoms numbered as in the SMILES, hydrogens last, ±0.4 kJ/mol)

### CO[C@@H](OC(=O)[C@@]12CSC[C@H]1CC[C@H]2NO)Oc1cc[nH]c1

conformer: shape | relative energy (kJ/mol)
- 1: C1-O2-C3-O4 179°; O2-C3-O4-C5 -149°; C3-O4-C5-O6 -8°; O4-C5-C7-C8 44°; C13-C14-N15-O16 -170° | 0.0
- 2: C1-O2-C3-O4 -70°; O2-C3-O4-C5 -153°; C3-O4-C5-O6 -5°; O4-C5-C7-C8 44°; C13-C14-N15-O16 -171° | 0.5
- 3: C1-O2-C3-O4 172°; O2-C3-O4-C5 -92°; C3-O4-C5-O6 -6°; O4-C5-C7-C8 43°; C13-C14-N15-O16 42°; hydrogen bond O16-H···O2 1.98 Å | 1.3
- 4: C1-O2-C3-O4 71°; O2-C3-O4-C5 -120°; C3-O4-C5-O6 2°; O4-C5-C7-C8 -13°; C13-C14-N15-O16 167°; hydrogen bond N15-H···O6 2.20 Å | 5.1
- 5: C1-O2-C3-O4 71°; O2-C3-O4-C5 -169°; C3-O4-C5-O6 6°; O4-C5-C7-C8 -24°; C13-C14-N15-O16 170°; hydrogen bond N15-H···O6 2.17 Å | 11.1

### O=C(CCF)SCc1cccs1

- 1: O1-C2-C3-C4 -46°; C2-C3-C4-F5 -68°; O1-C2-S6-C7 -3°; C2-S6-C7-C8 -85°; S6-C7-C8-C9 91° | 0.0
- 2: O1-C2-C3-C4 -48°; C2-C3-C4-F5 -67°; O1-C2-S6-C7 -1°; C2-S6-C7-C8 176°; S6-C7-C8-C9 -91° | 4.9
- 3: O1-C2-C3-C4 41°; C2-C3-C4-F5 69°; O1-C2-S6-C7 2°; C2-S6-C7-C8 -179°; S6-C7-C8-C9 -96° | 5.0
- 4: O1-C2-C3-C4 9°; C2-C3-C4-F5 -180°; O1-C2-S6-C7 1°; C2-S6-C7-C8 177°; S6-C7-C8-C9 97° | 6.7
- 5: O1-C2-C3-C4 43°; C2-C3-C4-F5 -177°; O1-C2-S6-C7 1°; C2-S6-C7-C8 -162°; S6-C7-C8-C9 -101° | 6.8

### O=C1C[C@@H](S)CN1CO

- 1: C3-C4-S5-H13 56°; C6-N7-C8-O9 83°; N7-C8-O9-H18 72° | 0.0
- 2: C3-C4-S5-H13 -177°; C6-N7-C8-O9 83°; N7-C8-O9-H18 72° | 1.0
- 3: C3-C4-S5-H13 -73°; C6-N7-C8-O9 81°; N7-C8-O9-H18 73° | 1.9
- 4: C3-C4-S5-H13 58°; C6-N7-C8-O9 -103°; N7-C8-O9-H18 -69° | 4.1
- 5: C3-C4-S5-H13 -72°; C6-N7-C8-O9 -100°; N7-C8-O9-H18 -69° | 5.3

### CC#CCO/C=C/c1ccc(C#N)cc1

- 1: C3-C4-O5-C6 73°; C4-O5-C6-C7 -3°; C6-C7-C8-C9 159° | 0.0
- 2: C3-C4-O5-C6 73°; C4-O5-C6-C7 -3°; C6-C7-C8-C9 159° | 0.0
- 3: C3-C4-O5-C6 179°; C4-O5-C6-C7 1°; C6-C7-C8-C9 20° | 3.0
- 4: C3-C4-O5-C6 61°; C4-O5-C6-C7 165°; C6-C7-C8-C9 162° | 4.8
- 5: C3-C4-O5-C6 -64°; C4-O5-C6-C7 176°; C6-C7-C8-C9 -13° | 4.9